Conformers (calculated, gas phase, atoms numbered as in the SMILES, hydrogens last, from a machine-learned potential, ±0.4 kJ/mol)

**CC(C)[C@@H]1CC[C@]2(C(F)F)CSCC[C@@H]2C1**

conformer  shape                                                                                                                                                                        relative energy (kJ/mol)
1          C1-C2-C4-C5 67°; C6-C7-C8-F9 -55°; C2 on C4 equatorial; C8 on C7 equatorial; C11 on C7 axial; C14 on C15 equatorial; C6 on C7 equatorial; C8 on C7 axial; C16 on C15 axial   0.00
2          C1-C2-C4-C5 -67°; C6-C7-C8-F9 178°; C2 on C4 equatorial; C8 on C7 equatorial; C11 on C7 axial; C14 on C15 equatorial; C6 on C7 equatorial; C8 on C7 axial; C16 on C15 axial  17.58
3          C1-C2-C4-C5 66°; C6-C7-C8-F9 178°; C2 on C4 equatorial; C8 on C7 equatorial; C11 on C7 axial; C14 on C15 equatorial; C6 on C7 equatorial; C8 on C7 axial; C16 on C15 axial   17.67
4          C1-C2-C4-C5 58°; C6-C7-C8-F9 -60°                                                                                                                                            19.85
5          C1-C2-C4-C5 -70°; C6-C7-C8-F9 178°                                                                                                                                           25.23

**CC(C)[C@@H]1CC[C@]2(C(F)F)CSCC[C@H]2C1**

conformer  shape                                                                                                                                                                        relative energy (kJ/mol)
1          C1-C2-C4-C5 177°; C6-C7-C8-F9 -54°; C2 on C4 axial; C8 on C7 axial; C11 on C7 equatorial; C14 on C15 equatorial; C6 on C7 equatorial; C8 on C7 axial; C16 on C15 equatorial  0.00
2          C1-C2-C4-C5 -56°; C6-C7-C8-F9 59°                                                                                                                                            9.10
3          C1-C2-C4-C5 -176°; C6-C7-C8-F9 58°                                                                                                                                           9.93
4          C1-C2-C4-C5 167°; C6-C7-C8-F9 170°; C2 on C4 axial; C8 on C7 axial; C11 on C7 equatorial; C14 on C15 equatorial; C6 on C7 equatorial; C8 on C7 axial; C16 on C15 equatorial  11.41

**N#CCC(=O)/C=C/c1cccs1**

conformer  shape                                                   relative energy (kJ/mol)
1          C2-C3-C4-O5 -144°; C3-C4-C6-C7 179°; C6-C7-C8-C9 -178°  0.00
2          C2-C3-C4-O5 -121°; C3-C4-C6-C7 -1°; C6-C7-C8-C9 177°    1.82
3          C2-C3-C4-O5 152°; C3-C4-C6-C7 -179°; C6-C7-C8-C9 -1°    3.99
4          C2-C3-C4-O5 0°; C3-C4-C6-C7 0°; C6-C7-C8-C9 180°        6.45
5          C2-C3-C4-O5 -120°; C3-C4-C6-C7 2°; C6-C7-C8-C9 3°       6.58

**N#CCC(=O)/C=C\c1cccs1**

conformer  shape                                                  relative energy (kJ/mol)
1          C2-C3-C4-O5 -143°; C3-C4-C6-C7 177°; C6-C7-C8-C9 0°    0.00
2          C2-C3-C4-O5 -132°; C3-C4-C6-C7 36°; C6-C7-C8-C9 -115°  10.65
3          C2-C3-C4-O5 114°; C3-C4-C6-C7 -59°; C6-C7-C8-C9 -37°   11.13

**CO[C@@H]1CCC[C@@H]1S**

conformer  shape                                  relative energy (kJ/mol)
1          C1-O2-C3-C4 -83°; C6-C7-S8-H20 -68°    0.00
2          C1-O2-C3-C4 -172°; C6-C7-S8-H20 -144°  0.22
3          C1-O2-C3-C4 -174°; C6-C7-S8-H20 57°    3.49
4          C1-O2-C3-C4 -83°; C6-C7-S8-H20 87°     6.08
5          C1-O2-C3-C4 -66°; C6-C7-S8-H20 49°     8.54

**NCCSSCC=O**

conformer  shape                                                                                     relative energy (kJ/mol)
1          H9-N1-C2-C3 70°; N1-C2-C3-S4 -60°; C2-C3-S4-S5 -76°; C3-S4-S5-C6 105°; S4-S5-C6-C7 -77°   0.00
2          H9-N1-C2-C3 -56°; N1-C2-C3-S4 61°; C2-C3-S4-S5 67°; C3-S4-S5-C6 83°; S4-S5-C6-C7 59°      1.98
3          H9-N1-C2-C3 -179°; N1-C2-C3-S4 62°; C2-C3-S4-S5 60°; C3-S4-S5-C6 91°; S4-S5-C6-C7 -79°    3.63
4          H9-N1-C2-C3 -71°; N1-C2-C3-S4 -179°; C2-C3-S4-S5 66°; C3-S4-S5-C6 91°; S4-S5-C6-C7 -71°   4.65
5          H9-N1-C2-C3 -61°; N1-C2-C3-S4 180°; C2-C3-S4-S5 -70°; C3-S4-S5-C6 -84°; S4-S5-C6-C7 -58°  4.96